Reaction enthalpies from bond strengths (computed, gas phase, 298.15 K, bond dissociation enthalpies in kJ/mol, ±2 kJ/mol):

N#CC=CC=CCN + F → NF + CC=CC=CC#N
Broken: N-C in N#CC=CC=CCN 270.7, F-H in F 570.3
Formed: N-F in NF 291.8, C-H in CC=CC=CC#N 339.7
ΔH = 841.0 - 631.5 = 209.5 kJ/mol

N#CC=CC=CN + BrBr → N#CC=CBr + NC=CBr
Broken: C-C in N#CC=CC=CN 521.4, Br-Br in BrBr 192.5
Formed: C-Br in N#CC=CBr 338.3, C-Br in NC=CBr 351.5
ΔH = 713.9 - 689.8 = 24.1 kJ/mol

N#CCC=CC=CC1CO1 + O → OC=CC1CO1 + C=CCC#N
Broken: C-C in N#CCC=CC=CC1CO1 498.5, O-H in O 496.4
Formed: C-O in OC=CC1CO1 474.3, C-H in C=CCC#N 470.3
ΔH = 994.9 - 944.6 = 50.3 kJ/mol

N#CCC=CC=C[SiH3] + [H][H] → CC=CC=C[SiH3] + C#N
Broken: C-C in N#CCC=CC=C[SiH3] 418.1, H-H in [H][H] 435.4
Formed: C-H in CC=CC=C[SiH3] 342.8, C-H in C#N 528.3
ΔH = 853.5 - 871.1 = -17.6 kJ/mol

NC(=O)C=CC=CC=O + F → O=CF + C=CC=CC(N)=O
Broken: C-C in NC(=O)C=CC=CC=O 411.4, F-H in F 570.3
Formed: C-F in O=CF 504.0, C-H in C=CC=CC(N)=O 469.1
ΔH = 981.7 - 973.1 = 8.6 kJ/mol

NC(=O)C=CC=COc1ccccc1 + F → NC(=O)C=CF + C=COc1ccccc1
Broken: C-C in NC(=O)C=CC=COc1ccccc1 505.3, F-H in F 570.3
Formed: C-F in NC(=O)C=CF 518.0, C-H in C=COc1ccccc1 478.1
ΔH = 1075.6 - 996.1 = 79.5 kJ/mol